Geometry (computed, gas phase, Å, at the energy minimum)

**CC(C)(C)[SiH2]CB(O)O, C5H15BO2Si**

Rotational constants (GHz): 2.054, 0.817, 0.761

24
C5H15BO2Si
C -2.05 0.88 -1.32
C -0.98 0.51 -0.28
C 0.03 1.65 -0.18
C -1.65 0.30 1.08
Si -0.14 -1.08 -0.83
C 1.04 -1.79 0.44
B 2.25 -0.85 0.79
O 3.25 -0.55 -0.09
O 2.31 -0.28 2.03
H -1.61 1.02 -2.31
H -2.54 1.81 -1.03
H -2.81 0.10 -1.40
H 0.79 1.45 0.58
H -0.48 2.57 0.10
H 0.53 1.83 -1.13
H -2.19 1.20 1.37
H -0.91 0.09 1.86
H -2.37 -0.52 1.06
H -1.19 -2.09 -1.14
H 0.61 -0.82 -2.08
H 0.48 -2.04 1.34
H 1.41 -2.72 0.01
H 3.13 -0.95 -0.95
H 3.09 0.28 2.11

**CC(C)(C)[SiH2]CC#N, C6H13NSi**

Rotational constants (GHz): 2.553, 1.130, 0.986

21
C6H13NSi
C -1.66 -0.13 0.35
C -0.20 -0.60 0.38
C 0.51 0.03 1.58
C -0.17 -2.13 0.51
Si 0.69 -0.14 -1.21
C 1.12 1.71 -1.30
C -0.04 2.58 -1.19
N -0.99 3.23 -1.08
H -2.17 -0.45 1.27
H -2.20 -0.57 -0.49
H -1.75 0.95 0.28
H 0.03 -0.30 2.51
H 1.56 -0.27 1.63
H 0.46 1.12 1.55
H -0.66 -2.62 -0.33
H -0.70 -2.43 1.42
H 0.85 -2.51 0.57
H -0.12 -0.49 -2.39
H 1.99 -0.84 -1.27
H 1.62 1.90 -2.25
H 1.82 1.95 -0.51